# Bond lengths and angles (calculated, gas phase, atoms numbered as in the SMILES, hydrogens last)

## CCc1ccnc(CO)n1

bond	length (Å)
C1-C2	1.527
C2-C3	1.498
C3:C4	1.387
C4:C5	1.389
C5:N6	1.330
N6:C7	1.336
C7-C8	1.505
C8-O9	1.403
C7:N10	1.329
N10:C3	1.341

angle	value (degrees)
C1-C2-C3	111.3
C2-C3-C4	122.8
C2-C3-N10	116.9
C4-C3-N10	120.3
C3-C4-C5	117.4
C4-C5-N6	122.7
C5-N6-C7	115.5
N6-C7-C8	116.8
N6-C7-N10	126.6
C8-C7-N10	116.6
C7-C8-O9	112.5
C7-N10-C3	117.6

## CCc1ccnc(SC)n1

bond	length (Å)
C1-C2	1.528
C2-C3	1.498
C3:C4	1.395
C4:C5	1.382
C5:N6	1.337
N6:C7	1.332
C7-S8	1.750
S8-C9	1.797
C7:N10	1.338
N10:C3	1.333

angle	value (degrees)
C1-C2-C3	110.9
C2-C3-C4	122.4
C2-C3-N10	116.6
C4-C3-N10	121.0
C3-C4-C5	117.1
C4-C5-N6	122.8
C5-N6-C7	115.2
N6-C7-S8	119.4
N6-C7-N10	127.1
S8-C7-N10	113.4
C7-S8-C9	101.0
C7-N10-C3	116.8

## CCc1nccc(OC)n1

bond	length (Å)
C1-C2	1.528
C2-C3	1.498
C3:N4	1.327
N4:C5	1.345
C5:C6	1.374
C6:C7	1.399
C7-O8	1.337
O8-C9	1.429
C7:N10	1.320
N10:C3	1.347

angle	value (degrees)
C1-C2-C3	110.6
C2-C3-N4	117.5
C2-C3-N10	116.4
N4-C3-N10	126.0
C3-N4-C5	115.9
N4-C5-C6	123.2
C5-C6-C7	115.6
C6-C7-O8	117.4
C6-C7-N10	122.7
O8-C7-N10	119.9
C7-O8-C9	116.4
C7-N10-C3	116.6

## CN(C)c1ccnc(N)n1

bond	length (Å)
C1-N2	1.446
N2-C3	1.450
N2-C4	1.361
C4:C5	1.411
C5:C6	1.377
C6:N7	1.337
N7:C8	1.336
C8-N9	1.367
C8:N10	1.336
N10:C4	1.338

angle	value (degrees)
C1-N2-C3	117.7
C1-N2-C4	119.5
C3-N2-C4	119.3
N2-C4-C5	122.1
N2-C4-N10	117.2
C5-C4-N10	120.7
C4-C5-C6	116.3
C5-C6-N7	124.3
C6-N7-C8	114.2
N7-C8-N9	116.3
N7-C8-N10	127.6
N9-C8-N10	116.0
C8-N10-C4	116.8

## CN(C)c1ccnc(O)n1

bond	length (Å)
C1-N2	1.447
N2-C3	1.452
N2-C4	1.357
C4:C5	1.413
C5:C6	1.375
C6:N7	1.341
N7:C8	1.329
C8-O9	1.342
C8:N10	1.322
N10:C4	1.340

angle	value (degrees)
C1-N2-C3	117.7
C1-N2-C4	119.5
C3-N2-C4	119.6
N2-C4-C5	122.2
N2-C4-N10	117.2
C5-C4-N10	120.6
C4-C5-C6	116.5
C5-C6-N7	123.7
C6-N7-C8	114.0
N7-C8-O9	116.4
N7-C8-N10	128.8
O9-C8-N10	114.7
C8-N10-C4	116.3

## CN(C)c1ccnc([N+](=O)[O-])n1

bond	length (Å)
C1-N2	1.452
N2-C3	1.447
N2-C4	1.348
C4:C5	1.416
C5:C6	1.374
C6:N7	1.347
N7:C8	1.310
C8-N9	1.489
N9=O10	1.217
N9-O11	1.219
C8:N12	1.312
N12:C4	1.345

angle	value (degrees)
C1-N2-C3	117.4
C1-N2-C4	121.5
C3-N2-C4	120.0
N2-C4-C5	122.4
N2-C4-N12	118.0
C5-C4-N12	119.5
C4-C5-C6	117.3
C5-C6-N7	123.5
C6-N7-C8	112.4
N7-C8-N9	114.6
N7-C8-N12	131.7
N9-C8-N12	113.6
C8-N9-O10	116.8
C8-N9-O11	116.7